# Heats of reaction, computed (gas phase, 298.15 K, machine-learned potential, ±0.05 eV)

{"reaction": "CN(C)C1CC(NO)(N(C)C)Cc2cc(Cl)ccc21 + hydrogen chloride (Cl) → CN(C)C1CC(NO)(N(C)C)Cc2ccccc21 + chlorine (ClCl)", "type": "reverse of the chlorination of the aromatic ring", "heat_of_reaction_ev": 1.300}
{"reaction": "CN(C)C1CC(NO)(N(C)C)Cc2c1cccc2[N+](=O)[O-] + water (O) → CN(C)C1CC(NO)(N(C)C)Cc2ccccc21 + nitric acid (O[N+](=O)[O-])", "type": "reverse of the nitration of the aromatic ring with nitric acid", "heat_of_reaction_ev": 1.241}